Bond strengths of COC1CCC(CN)C1 (calculated, gas phase, 298.15 K, from a machine-learned potential, ±2 kJ/mol)

bond	radicals formed	bond dissociation enthalpy (kJ/mol)
C-C	COC1C[CH]CC1 + [CH2]N	333
C-O	[CH3] + NCC1CCC([O])C1	346
C-O	C[O] + NCC1C[CH]CC1	352
C-N	[CH2]C1CCC(OC)C1 + [NH2]	358
C-H	COC1CCC([CH]N)C1 + [H]	386
C-H	CO[C]1CCC(CN)C1 + [H]	393
C-H	[CH2]OC1CCC(CN)C1 + [H]	399
C-H	COC1CC[C](CN)C1 + [H]	400
C-H	COC1C[CH]C(CN)C1 + [H]	406
C-H	COC1[CH]CC(CN)C1 + [H]	407
C-H	COC1[CH]C(CN)CC1 + [H]	408
N-H	COC1CCC(C[NH])C1 + [H]	416